Geometry of C=C[C@H](OC/C=C\C(C)=O)[S@](C)=O, C9H14O3S (computed, isolated molecules, Å, at the energy minimum)

Rotational constants (GHz): 1.451, 0.298, 0.272

27
C9H14O3S
C 2.41 1.90 -0.95
C 2.56 0.66 -0.49
C 1.56 -0.00 0.40
O 0.46 0.79 0.73
C -0.69 0.52 -0.07
C -1.33 -0.77 0.36
C -2.39 -1.36 -0.21
C -3.10 -0.80 -1.39
C -4.22 -1.62 -1.96
O -2.78 0.27 -1.87
S 2.32 -0.52 2.01
C 2.74 1.12 2.58
O 3.59 -1.21 1.67
H 1.54 2.49 -0.70
H 3.16 2.34 -1.59
H 3.43 0.07 -0.72
H 1.25 -0.96 -0.03
H -0.43 0.50 -1.12
H -1.37 1.35 0.08
H -0.88 -1.24 1.23
H -2.76 -2.29 0.20
H -4.67 -1.11 -2.80
H -4.97 -1.80 -1.19
H -3.85 -2.60 -2.27
H 3.46 1.56 1.89
H 1.83 1.72 2.63
H 3.17 1.00 3.57